## Reaction energies (computed, isolated molecules, 298.15 K, from a machine-learned potential, ±3 kJ/mol)

reaction: type, heat of reaction (kJ/mol), Gibbs energy of reaction (kJ/mol)
- Cc1nncn1CCO ⇌ C=Cn1cnnc1C + O (water): loss of water, 35, -12
- Cc1nncn1CCO + O[N+](=O)[O-] (nitric acid) ⇌ Cc1nnc([N+](=O)[O-])n1CCO + O (water): nitration of the aromatic ring with nitric acid, -97, -90
- Cc1nncn1CCO + ClCl (chlorine) ⇌ Cc1nncn1CC(O)Cl + Cl (hydrogen chloride): chlorination of a saturated carbon, -136, -134
- Cc1nncn1CCO + ClCl (chlorine) ⇌ OCCn1cnnc1CCl + Cl (hydrogen chloride): chlorination of a saturated carbon, -109, -106
- Cc1nncn1CCO ⇌ Cc1nncn1CC=O + [H][H] (hydrogen): loss of hydrogen from the alcohol, 88, 51
- Cc1nncn1CCO + C (methane) ⇌ CCn1cnnc1C + CO (methanol): exchange of groups with methane, 25, 14
- Cc1nncn1CCO + ClCl (chlorine) ⇌ Cc1nnc(Cl)n1CCO + Cl (hydrogen chloride): chlorination of the aromatic ring, -115, -113
- Cc1nncnc1F + ClCl (chlorine) ⇌ Cc1nnc(Cl)nc1F + Cl (hydrogen chloride): chlorination of the aromatic ring, -116, -114
- Cc1nncnc1F + ClCl (chlorine) ⇌ Fc1ncnnc1CCl + Cl (hydrogen chloride): chlorination of a saturated carbon, -100, -97
- Cc1nncnc1F + O[N+](=O)[O-] (nitric acid) ⇌ Cc1nnc([N+](=O)[O-])nc1F + O (water): nitration of the aromatic ring with nitric acid, -85, -80
- Cc1nnncc1CN + ClCl (chlorine) ⇌ Cc1nnncc1C(N)Cl + Cl (hydrogen chloride): chlorination of a saturated carbon, -134, -130
- Cc1nnncc1CN + C (methane) ⇌ CN (methylamine) + Cc1cnnnc1C: exchange of groups with methane, 13, 5
- Cc1nnncc1CN + O[N+](=O)[O-] (nitric acid) ⇌ Cc1nnnc([N+](=O)[O-])c1CN + O (water): nitration of the aromatic ring with nitric acid, -102, -95
- Cc1nnncc1CN + ClCl (chlorine) ⇌ NCc1cnnnc1CCl + Cl (hydrogen chloride): chlorination of a saturated carbon, -108, -104
- Cc1nnncc1CN + ClCl (chlorine) ⇌ Cc1nnnc(Cl)c1CN + Cl (hydrogen chloride): chlorination of the aromatic ring, -122, -119